# Conformers (calculated, isolated molecules, atoms numbered as in the SMILES, hydrogens last, ±0.004 eV)

## COc1cc(O)c(C(C)(C)C)o1

conformer: shape, ΔE (eV)
- 1: C1-O2-C3-C4 0°; C4-C5-O6-H17 -179°; C5-C7-C8-C9 -1°, 0.000
- 2: C1-O2-C3-C4 0°; C4-C5-O6-H17 4°; C5-C7-C8-C9 0°, 0.035
- 3: C1-O2-C3-C4 180°; C4-C5-O6-H17 -179°; C5-C7-C8-C9 -1°, 0.066
- 4: C1-O2-C3-C4 0°; C4-C5-O6-H17 0°; C5-C7-C8-C9 179°, 0.072
- 5: C1-O2-C3-C4 180°; C4-C5-O6-H17 -2°; C5-C7-C8-C9 60°, 0.113

## CC(=O)O[C@@H]1C[C@H]1C1CC1

- 1: C1-C2-O4-C5 -178°; C2-O4-C5-C6 161°; C6-C7-C8-C9 59°, 0.000
- 2: C1-C2-O4-C5 -178°; C2-O4-C5-C6 156°; C6-C7-C8-C9 -59°, 0.019
- 3: C1-C2-O4-C5 178°; C2-O4-C5-C6 -92°; C6-C7-C8-C9 -57°, 0.033
- 4: C1-C2-O4-C5 179°; C2-O4-C5-C6 -95°; C6-C7-C8-C9 56°, 0.042
- 5: C1-C2-O4-C5 -179°; C2-O4-C5-C6 158°; C6-C7-C8-C9 180°, 0.052

## c1nc(CC[C@@H]2C[C@@H]3CCCSS[C@@H]3CN2)co1

- 1: N2-C3-C4-C5 59°; C3-C4-C5-C6 -179°; C4-C5-C6-C7 -172°; C5 on C6 equatorial; C9 on C8 equatorial; S13 on C14 axial, 0.000
- 2: N2-C3-C4-C5 -65°; C3-C4-C5-C6 -179°; C4-C5-C6-C7 -63°; C5 on C6 equatorial; C9 on C8 equatorial; S13 on C14 axial, 0.029
- 3: N2-C3-C4-C5 65°; C3-C4-C5-C6 -170°; C4-C5-C6-C7 -59°; C5 on C6 equatorial; C9 on C8 equatorial; S13 on C14 axial, 0.036
- 4: N2-C3-C4-C5 46°; C3-C4-C5-C6 74°; C4-C5-C6-C7 -64°; C5 on C6 equatorial; C9 on C8 equatorial; S13 on C14 axial, 0.039
- 5: N2-C3-C4-C5 95°; C3-C4-C5-C6 -56°; C4-C5-C6-C7 88°; C5 on C6 equatorial; C9 on C8 equatorial; S13 on C14 axial; hydrogen bond N16-H···N2 2.29 Å, 0.058